Bonds broken and formed (computed, isolated molecules, 298.15 K, bond dissociation enthalpies in kcal/mol, ±0.5 kcal/mol):

N#Cc1csc(C2CC2)n1 + chlorine (ClCl) -> hydrogen chloride (Cl) + N#Cc1nc(C2CC2)sc1Cl
Broken: H-C in N#Cc1csc(C2CC2)n1 119.9, Cl-Cl in chlorine (ClCl) 57.8
Formed: H-Cl in hydrogen chloride (Cl) 103.0, C-Cl in N#Cc1nc(C2CC2)sc1Cl 98.0
ΔH = 177.7 - 201.0 = -23.3 kcal/mol

N#Cc1csc(CO)n1 + water (O) -> hydrogen peroxide (OO) + Cc1nc(C#N)cs1
Broken: O-C in N#Cc1csc(CO)n1 80.9, O-H in water (O) 118.6
Formed: O-O in hydrogen peroxide (OO) 50.1, C-H in Cc1nc(C#N)cs1 90.1
ΔH = 199.5 - 140.2 = 59.3 kcal/mol